Conformers, computed (gas phase, atoms numbered as in the SMILES, hydrogens last, ±0.1 kcal/mol)

O=C1OC[C@H](c2ccc([N+](=O)[O-])cc2)[C@H]1Cl

{"conformer": "1", "shape": "C4-C5-C6-C7 149°; C8-C9-N10-O11 -180°", "energy_above_the_lowest_kcal_per_mol": 0.00}
{"conformer": "2", "shape": "C4-C5-C6-C7 -55°; C8-C9-N10-O11 -180°", "energy_above_the_lowest_kcal_per_mol": 0.38}
{"conformer": "3", "shape": "C4-C5-C6-C7 -118°; C8-C9-N10-O11 180°", "energy_above_the_lowest_kcal_per_mol": 0.97}

O=C1OC[C@H](c2ccc([N+](=O)[O-])cc2)[C@@H]1Cl

{"conformer": "1", "shape": "C4-C5-C6-C7 0°; C8-C9-N10-O11 0°", "energy_above_the_lowest_kcal_per_mol": 0.00}
{"conformer": "2", "shape": "C4-C5-C6-C7 141°; C8-C9-N10-O11 -1°", "energy_above_the_lowest_kcal_per_mol": 0.06}

OCc1ccc(CO)cc1

{"conformer": "1", "shape": "H11-O1-C2-C3 -55°; O1-C2-C3-C4 -48°; C5-C6-C7-O8 -50°; C6-C7-O8-H18 -55°", "energy_above_the_lowest_kcal_per_mol": 0.00}
{"conformer": "2", "shape": "H11-O1-C2-C3 53°; O1-C2-C3-C4 -131°; C5-C6-C7-O8 10°; C6-C7-O8-H18 -177°", "energy_above_the_lowest_kcal_per_mol": 0.81}
{"conformer": "3", "shape": "H11-O1-C2-C3 -172°; O1-C2-C3-C4 -153°; C5-C6-C7-O8 -29°; C6-C7-O8-H18 172°", "energy_above_the_lowest_kcal_per_mol": 1.96}

COC(=O)/C=C/[C@H]1C[C@H]1SC

{"conformer": "1", "shape": "C1-O2-C3-O4 0°; O2-C3-C5-C6 179°; C5-C6-C7-C8 143°; C8-C9-S10-C11 145°", "energy_above_the_lowest_kcal_per_mol": 0.00}
{"conformer": "2", "shape": "C1-O2-C3-O4 0°; O2-C3-C5-C6 -1°; C5-C6-C7-C8 143°; C8-C9-S10-C11 145°", "energy_above_the_lowest_kcal_per_mol": 0.46}
{"conformer": "3", "shape": "C1-O2-C3-O4 0°; O2-C3-C5-C6 -179°; C5-C6-C7-C8 145°; C8-C9-S10-C11 -75°", "energy_above_the_lowest_kcal_per_mol": 1.25}
{"conformer": "4", "shape": "C1-O2-C3-O4 1°; O2-C3-C5-C6 -177°; C5-C6-C7-C8 -11°; C8-C9-S10-C11 144°", "energy_above_the_lowest_kcal_per_mol": 1.34}

COC(=O)/C=C\[C@H]1C[C@@H]1SC

{"conformer": "1", "shape": "C1-O2-C3-O4 0°; O2-C3-C5-C6 -172°; C5-C6-C7-C8 162°; C8-C9-S10-C11 -137°", "energy_above_the_lowest_kcal_per_mol": 0.00}
{"conformer": "2", "shape": "C1-O2-C3-O4 0°; O2-C3-C5-C6 -179°; C5-C6-C7-C8 146°; C8-C9-S10-C11 76°", "energy_above_the_lowest_kcal_per_mol": 1.23}
{"conformer": "3", "shape": "C1-O2-C3-O4 0°; O2-C3-C5-C6 -179°; C5-C6-C7-C8 -37°; C8-C9-S10-C11 -147°", "energy_above_the_lowest_kcal_per_mol": 4.16}

C=C(CO/C=C/O)c1ccc(F)cc1

{"conformer": "1", "shape": "C1-C2-C3-O4 103°; C2-C3-O4-C5 179°; C3-O4-C5-C6 0°; C5-C6-O7-H21 1°; C1-C2-C8-C9 -153°", "energy_above_the_lowest_kcal_per_mol": 0.00}
{"conformer": "2", "shape": "C1-C2-C3-O4 3°; C2-C3-O4-C5 -179°; C3-O4-C5-C6 1°; C5-C6-O7-H21 1°; C1-C2-C8-C9 42°", "energy_above_the_lowest_kcal_per_mol": 0.22}
{"conformer": "3", "shape": "C1-C2-C3-O4 7°; C2-C3-O4-C5 83°; C3-O4-C5-C6 -11°; C5-C6-O7-H21 -1°; C1-C2-C8-C9 -136°", "energy_above_the_lowest_kcal_per_mol": 0.72}